## Proton affinities (calculated, isolated molecules, 298.15 K, ±2 kJ/mol)

### CC(C)CN(C)C(=O)CS

| ion formed | atom | proton affinity (kJ/mol) |
| --- | --- | --- |
| CC(C)CN(C)C(=[OH+])CS | O | 930 |
| CC(C)CN(C)C(=O)C[SH2+] | S | 830 |

### C=Cc1cccc(C(=O)NCF)c1

| ion formed | atom | proton affinity (kJ/mol) |
| --- | --- | --- |
| C=Cc1cccc(C(=[OH+])NCF)c1 | O | 886 |

### N#CCC(O)C(O)CCc1ccccc1

| ion formed | atom | proton affinity (kJ/mol) |
| --- | --- | --- |
| N#CCC(O)C([OH2+])CCc1ccccc1 | O | 839 |
| [NH+]#CCC(O)C(O)CCc1ccccc1 | N | 822 |
| N#CCC([OH2+])C(O)CCc1ccccc1 | O | 816 |

### C=CCNC=CC(=O)OC

| ion formed | atom | proton affinity (kJ/mol) |
| --- | --- | --- |
| C=CCNC=CC(=[OH+])OC | O | 908 |
| C=CC[NH2+]C=CC(=O)OC | N | 899 |

### O=C1CCCC1[N+](=O)[O-]

| ion formed | atom | proton affinity (kJ/mol) |
| --- | --- | --- |
| O=[N+]([O-])C1CCCC1=[OH+] | O | 804 |

### O=C=NCO

| ion formed | atom | proton affinity (kJ/mol) |
| --- | --- | --- |
| O=C=[NH+]CO | N | 773 |
| O=C=NC[OH2+] | O | 730 |
| OCN=C=[OH+] | O | 711 |

### N#Cc1cc(F)on1

| ion formed | atom | proton affinity (kJ/mol) |
| --- | --- | --- |
| N#Cc1cc(F)o[nH+]1 | N | 763 |
| [NH+]#Cc1cc(F)on1 | N | 740 |